Computed bond dissociation enthalpy by substituent (gas phase, 298.15 K, from a machine-learned potential, ±0.4 kcal/mol)

substituent,molecule,product,bond dissociation enthalpy (kcal/mol)
H,CC(=O)C[SiH3],CC(=O)[CH][SiH3] + [H],94.4
fluoro,CC(=O)C[SiH2]F,CC(=O)[CH][SiH2]F + [H],94.5
carboxy,CC(=O)C[SiH2]C(=O)O,CC(=O)[CH][SiH2]C(=O)O + [H],94.8
methyl,C[SiH2]CC(C)=O,C[SiH2][CH]C(C)=O + [H],94.8
methoxy,CO[SiH2]CC(C)=O,CO[SiH2][CH]C(C)=O + [H],95.0
acetamido,CC(=O)C[SiH2]NC(C)=O,CC(=O)[CH][SiH2]NC(C)=O + [H],95.4
2-hydroxyethyl,CC(=O)C[SiH2]CCO,CC(=O)[CH][SiH2]CCO + [H],96.0